Computed conformers of CC(C)/C(=N\O)c1nc(CN)nnc1N(C)[C@@H]1CNCOC1 (gas phase, atoms numbered as in the SMILES, hydrogens last, from a machine-learned potential, ±0.004 eV):

conformer: shape | ΔE (eV)
1: C1-C2-C4-N5 -83°; C4-N5-O6-H30 179°; C2-C4-C7-N8 -46°; N8-C9-C10-N11 137°; C9-C10-N11-H33 55°; N15 on C17 equatorial | 0.000
2: C1-C2-C4-N5 -82°; C4-N5-O6-H30 179°; C2-C4-C7-N8 -48°; N8-C9-C10-N11 -151°; C9-C10-N11-H33 -162°; N15 on C17 equatorial | 0.011
3: C1-C2-C4-N5 -75°; C4-N5-O6-H30 -177°; C2-C4-C7-N8 107°; N8-C9-C10-N11 49°; C9-C10-N11-H33 -176°; N15 on C17 equatorial | 0.070
4: C1-C2-C4-N5 -59°; C4-N5-O6-H30 -180°; C2-C4-C7-N8 112°; N8-C9-C10-N11 47°; C9-C10-N11-H33 -175°; N15 on C17 equatorial | 0.087